Weakest bonds of unstable molecules (calculated, isolated molecules, 298.15 K, machine-learned potential, ±1.8 kJ/mol):

molecule                  weakest bond  bond dissociation enthalpy (kJ/mol)
COOC[SiH3]                O-O           132.9
CSN1CCN([N+](=O)[O-])CC1  N-N           202.2
O=C(CO)OO                 O-O           196.3